# Calculated isomers of C11H12N2O2 (isolated molecules, 298.15 K, ±0.2 kcal/mol)

{"isomer": "NC(=O)CC(=O)/C=C\\c1ccc(N)cc1", "delta_h_relative_to_the_lowest_isomer_listed_kcal_per_mol": 3.6}
{"isomer": "NC(=O)CC(=O)/C=C/c1ccc(N)cc1", "delta_h_relative_to_the_lowest_isomer_listed_kcal_per_mol": 0.0}